## Reaction enthalpies from bond strengths, computed (gas phase, 298.15 K, bond dissociation enthalpies in kJ/mol, machine-learned potential, ±2 kJ/mol)

CC(=O)C(C)CC1CC1 + BrBr → CBr + CC(=O)C(Br)CC1CC1; broken C-C in CC(=O)C(C)CC1CC1 340.5, Br-Br in BrBr 192.5; formed C-Br in CBr 293.5, C-Br in CC(=O)C(Br)CC1CC1 260.4; ΔH 533.0 - 553.9 = -20.9 kJ/mol

CC(=O)C(C)CCN + ClCl → CC(=O)C(Cl)CCN + CCl; broken C-C in CC(=O)C(C)CCN 342.5, Cl-Cl in ClCl 242.0; formed C-Cl in CC(=O)C(Cl)CCN 318.8, C-Cl in CCl 349.7; ΔH 584.5 - 668.5 = -84.0 kJ/mol